Deprotonation enthalpies, calculated (gas phase, 298.15 K, ±2 kJ/mol)

CC(C)Nc1ncon1:

| ion formed | atom | deprotonation enthalpy (kJ/mol) |
| --- | --- | --- |
| CC(C)[N-]c1ncon1 | N | 1497 |

CC(C)Nc1nn[nH]n1:

| ion formed | atom | deprotonation enthalpy (kJ/mol) |
| --- | --- | --- |
| CC(C)Nc1nn[n-]n1 | N | 1400 |
| CC(C)[N-]c1nn[nH]n1 | N | 1508 |

CC(C)Nc1nncc2sccc12:

| ion formed | atom | deprotonation enthalpy (kJ/mol) |
| --- | --- | --- |
| CC(C)[N-]c1nncc2sccc12 | N | 1463 |

CC(C)OB(O)c1nccnc1C(N)=O:

| ion formed | atom | deprotonation enthalpy (kJ/mol) |
| --- | --- | --- |
| CC(C)OB([O-])c1nccnc1C(N)=O | O | 1484 |

CC(C)OB(O)c1ncno1:

| ion formed | atom | deprotonation enthalpy (kJ/mol) |
| --- | --- | --- |
| CC(C)OB([O-])c1ncno1 | O | 1431 |

CC(C)OB(OCCO)C1(F)CCCC(C(=O)O)C1[N+](=O)[O-]:

| ion formed | atom | deprotonation enthalpy (kJ/mol) |
| --- | --- | --- |
| CC(C)OB(OCCO)C1(F)CCCC(C(=O)[O-])C1[N+](=O)[O-] | O | 1387 |
| CC(C)OB(OCCO)C1(F)CCC[C-](C(=O)O)C1[N+](=O)[O-] | C | 1460 |
| CC(C)OB(OCC[O-])C1(F)CCCC(C(=O)O)C1[N+](=O)[O-] | O | 1524 |